Computed binding of pairs of molecules (gas phase, best geometry found, against the relaxed molecules far apart, ±0.1 kcal/mol)

pair: energy gained on contact (kcal/mol)
- O=C[C@@H]1CCN1 with c1ccsc1 (thiophene): 3.6
- CCSSC with c1cnc[nH]1: 5.2
- CC(=O)O (acetic acid) with c1ccc2ccccc2c1 (naphthalene): 5.2
- CN(C)C (trimethylamine) with NN (hydrazine): 5.6
- Br (hydrogen bromide) with C1CO1 (ethylene oxide): 6.4
- N#C[C@@H](N)CCl with C1CO1 (ethylene oxide): 6.9
- O=[N+]([O-])/C=C/Br with CC(=O)O (acetic acid): 8.5
- N[C@@H]1CC(=O)N1 with NC=O (formamide): 10.2

22
O=C[C@@H]1CCN1 and c1ccsc1, energy gained on contact 3.6 kcal/mol
O 2.7324 0.7273 0.8451
C 1.7384 0.8761 1.5161
C 0.6032 -0.1031 1.5825
C -0.7284 0.3690 0.9475
C -1.4004 -0.1882 2.2146
N -0.0826 -0.1360 2.8900
H 1.5857 1.7841 2.1276
H 0.9217 -1.0737 1.1957
H -0.7868 1.4547 0.8963
H -0.9909 -0.0636 -0.0121
H -2.1731 0.4132 2.6885
H -1.7714 -1.2041 2.0607
H 0.1443 -0.9314 3.4708
C 0.4628 0.6816 -2.4907
C -0.7803 0.1635 -2.9504
C -0.9070 -1.1753 -2.7087
S 0.4815 -1.8057 -1.9301
C 1.2480 -0.2765 -1.9148
H 0.7608 1.7145 -2.5796
H -1.5413 0.7539 -3.4365
H -1.7320 -1.8210 -2.9567
H 2.2154 -0.1593 -1.4558

22
CCSSC and c1cnc[nH]1, energy gained on contact 5.2 kcal/mol
C 0.7696 1.1297 2.0930
C 0.4015 -0.0783 1.2474
S 1.8580 -0.5387 0.2595
S 1.1557 -1.9821 -0.9826
C 1.2732 -3.4821 0.0192
H 1.6270 0.9183 2.7313
H -0.0705 1.4022 2.7296
H 1.0015 1.9850 1.4613
H 0.1217 -0.9270 1.8698
H -0.4163 0.1514 0.5680
H 0.9454 -4.3044 -0.6147
H 0.6240 -3.4151 0.8877
H 2.3027 -3.6421 0.3249
C -2.1091 0.8525 -1.4775
C -2.1708 2.0324 -0.7896
N -0.9484 2.6671 -0.8070
C -0.1630 1.8767 -1.5001
N -0.8173 0.7697 -1.9359
H -2.8394 0.0922 -1.6818
H -3.0195 2.4633 -0.2894
H 0.8791 2.0450 -1.7066
H -0.4051 -0.0157 -2.4065